# Calculated conformers (isolated molecules, atoms numbered as in the SMILES, hydrogens last, ±0.4 kJ/mol)

## CC(=O)NCC(=O)NCCO

| conformer | shape | relative energy (kJ/mol) |
| --- | --- | --- |
| 1 | C1-C2-N4-C5 -172°; C2-N4-C5-C6 61°; N4-C5-C6-O7 52°; C5-C6-N8-C9 164°; C6-N8-C9-C10 -73°; hydrogen bond O11-H···O3 1.97 Å | 0.0 |
| 2 | C1-C2-N4-C5 -178°; C2-N4-C5-C6 -83°; N4-C5-C6-O7 -113°; C5-C6-N8-C9 -172°; C6-N8-C9-C10 -69°; hydrogen bond N8-H···O3 1.99 Å; hydrogen bond O11-H···O7 1.86 Å | 1.9 |
| 3 | C1-C2-N4-C5 -180°; C2-N4-C5-C6 -179°; N4-C5-C6-O7 -5°; C5-C6-N8-C9 174°; C6-N8-C9-C10 70°; hydrogen bond O11-H···O7 1.89 Å | 10.0 |
| 4 | C1-C2-N4-C5 -179°; C2-N4-C5-C6 -82°; N4-C5-C6-O7 -109°; C5-C6-N8-C9 -176°; C6-N8-C9-C10 80°; hydrogen bond N8-H···O3 2.01 Å | 11.9 |
| 5 | C1-C2-N4-C5 -179°; C2-N4-C5-C6 -82°; N4-C5-C6-O7 -113°; C5-C6-N8-C9 -178°; C6-N8-C9-C10 -83°; hydrogen bond N8-H···O3 2.01 Å | 12.3 |

## CC(C)c1cccc(C(F)(F)F)c1C(C)(C)C

| conformer | shape | relative energy (kJ/mol) |
| --- | --- | --- |
| 1 | C1-C2-C4-C5 64°; C7-C8-C9-F10 -140°; C8-C13-C14-C15 18° | 0.0 |
| 2 | C1-C2-C4-C5 -20°; C7-C8-C9-F10 -160°; C8-C13-C14-C15 51° | 23.6 |
| 3 | C1-C2-C4-C5 43°; C7-C8-C9-F10 156°; C8-C13-C14-C15 -179° | 24.7 |

## CC#CC/C(=N/CC#N)OC

| conformer | shape | relative energy (kJ/mol) |
| --- | --- | --- |
| 1 | C3-C4-C5-N6 114°; C5-N6-C7-C8 -67°; C4-C5-O10-C11 -18° | 0.0 |
| 2 | C3-C4-C5-N6 115°; C5-N6-C7-C8 -66°; C4-C5-O10-C11 -18° | 0.1 |
| 3 | C3-C4-C5-N6 -109°; C5-N6-C7-C8 -71°; C4-C5-O10-C11 3° | 2.0 |
| 4 | C3-C4-C5-N6 110°; C5-N6-C7-C8 -178°; C4-C5-O10-C11 -10° | 2.7 |
| 5 | C3-C4-C5-N6 -110°; C5-N6-C7-C8 178°; C4-C5-O10-C11 11° | 2.8 |